# Tautomers (computed, gas phase, 298.15 K, from a machine-learned potential, ±0.3 kcal/mol)

tautomer A   tautomer B   ΔH (A to B) (kcal/mol)  ΔG (A to B) (kcal/mol)
CN=NCC(C)=O  CNN=CC(C)=O  -4.9                    -4.3
CN=NCC(C)=O  CN=NC=C(C)O  -0.9                    0.6
CN=NCC(C)=O  C=C(O)CN=NC  9.9                     11.1
CN=NCC(C)=O  C=C(O)C=NNC  3.8                     5.5